## Bond strengths, computed (gas phase, 298.15 K, machine-learned potential, ±0.4 kcal/mol)

### CN(C)C=CC=O

bond	radicals formed	bond dissociation enthalpy (kcal/mol)
C-H	CN(C)C=[C]C=O + hydrogen atom, [H]	113.9
C-H	CN(C)[C]=CC=O + hydrogen atom, [H]	106.7
C-C	[CH]=CN(C)C + formyl radical, [CH]=O	103.6
C-N	C[N]C + [CH]=CC=O	102.2
C-H	[CH2]N(C)C=CC=O + hydrogen atom, [H]	91.0
C-H	CN(C)C=C[C]=O + hydrogen atom, [H]	89.1
C-N	methyl radical, [CH3] + C[N]C=CC=O	72.3

### CN(C)C=CC=[N+]=[N-]

bond	radicals formed	bond dissociation enthalpy (kcal/mol)
C-H	CN(C)[C]=CC=[N+]=[N-] + hydrogen atom, [H]	104.4
C-C	[CH]=CN(C)C + [CH]=[N+]=[N-]	101.7
C-N	C[N]C + [CH]=CC=[N+]=[N-]	94.9
C-H	[CH2]N(C)C=CC=[N+]=[N-] + hydrogen atom, [H]	90.4
C-H	CN(C)C=[C]C=[N+]=[N-] + hydrogen atom, [H]	89.8
C-H	CN(C)C=C[C]=[N+]=[N-] + hydrogen atom, [H]	84.5
C-N	methyl radical, [CH3] + C[N]C=CC=[N+]=[N-]	56.5

### CN(C)C=CCC#N

bond	radicals formed	bond dissociation enthalpy (kcal/mol)
C-H	CN(C)C=[C]CC#N + hydrogen atom, [H]	111.9
C-H	CN(C)[C]=CCC#N + hydrogen atom, [H]	106.6
C-C	[CH2]C=CN(C)C + [C]#N	104.8
C-N	C[N]C + [CH]=CCC#N	97.2
C-C	[CH]=CN(C)C + [CH2]C#N	95.3
C-H	[CH2]N(C)C=CCC#N + hydrogen atom, [H]	91.4
C-H	CN(C)C=C[CH]C#N + hydrogen atom, [H]	76.7
C-N	methyl radical, [CH3] + C[N]C=CCC#N	68.2

### CN(C)C=CCCl

bond	radicals formed	bond dissociation enthalpy (kcal/mol)
C-H	CN(C)C=[C]CCl + hydrogen atom, [H]	111.1
C-H	CN(C)[C]=CCCl + hydrogen atom, [H]	106.6
C-C	[CH]=CN(C)C + [CH2]Cl	101.2
C-N	C[N]C + [CH]=CCCl	97.2
C-H	[CH2]N(C)C=CCCl + hydrogen atom, [H]	91.0
C-H	CN(C)C=C[CH]Cl + hydrogen atom, [H]	83.0
C-Cl	[CH2]C=CN(C)C + chlorine atom, [Cl]	69.2
C-N	methyl radical, [CH3] + C[N]C=CCCl	68.5

### CN(C)C=CCO

bond	radicals formed	bond dissociation enthalpy (kcal/mol)
C-H	CN(C)C=[C]CO + hydrogen atom, [H]	110.8
C-H	CN(C)[C]=CCO + hydrogen atom, [H]	106.2
O-H	CN(C)C=CC[O] + hydrogen atom, [H]	105.8
C-C	[CH]=CN(C)C + [CH2]O	99.3
C-N	C[N]C + [CH]=CCO	96.5
C-H	[CH2]N(C)C=CCO + hydrogen atom, [H]	91.0
C-H	CN(C)C=C[CH]O + hydrogen atom, [H]	78.9
C-O	[CH2]C=CN(C)C + hydroxyl radical, [OH]	78.6
C-N	methyl radical, [CH3] + C[N]C=CCO	68.9

### CN(C)C=CCl

bond	radicals formed	bond dissociation enthalpy (kcal/mol)
C-H	CN(C)C=[C]Cl + hydrogen atom, [H]	110.0
C-H	CN(C)[C]=CCl + hydrogen atom, [H]	103.2
C-N	C[N]C + [CH]=CCl	95.3
C-Cl	[CH]=CN(C)C + chlorine atom, [Cl]	94.6
C-H	[CH2]N(C)C=CCl + hydrogen atom, [H]	91.4
C-N	methyl radical, [CH3] + C[N]C=CCl	66.0